Bonds broken and formed (calculated, gas phase, 298.15 K, bond dissociation enthalpies in kcal/mol, machine-learned potential, ±0.6 kcal/mol)

FC(F)(F)N1CCCO1 + methane (C) → CC(F)(F)F + C1CNOC1
Broken: C-N in FC(F)(F)N1CCCO1 76.9, C-H in methane (C) 104.7
Formed: C-C in CC(F)(F)F 102.9, N-H in C1CNOC1 77.2
ΔH = 181.6 - 180.1 = 1.5 kcal/mol

FC(F)(F)c1ccc(N2CCCO2)cc1 + ammonia (N) → Nc1ccc(C(F)(F)F)cc1 + C1CNOC1
Broken: C-N in FC(F)(F)c1ccc(N2CCCO2)cc1 80.8, N-H in ammonia (N) 107.2
Formed: C-N in Nc1ccc(C(F)(F)F)cc1 105.6, N-H in C1CNOC1 77.2
ΔH = 188.0 - 182.8 = 5.2 kcal/mol